Computed effects of one substituent (isolated molecules, 298.15 K, from a machine-learned potential, ±0.5 kcal/mol)

Bond dissociation enthalpy

substituent	molecule	product	bond dissociation enthalpy (kcal/mol)
nitro	CC(C[N+](=O)[O-])c1ccccc1	CC([CH][N+](=O)[O-])c1ccccc1 + [H]	97.5
cyclopropyl	CC(CC1CC1)c1ccccc1	CC([CH]C1CC1)c1ccccc1 + [H]	97.7
tert-butyl	CC(CC(C)(C)C)c1ccccc1	CC([CH]C(C)(C)C)c1ccccc1 + [H]	98.3
benzyl	CC(CCc1ccccc1)c1ccccc1	CC([CH]Cc1ccccc1)c1ccccc1 + [H]	99.4
aminomethyl	CC(CCN)c1ccccc1	CC([CH]CN)c1ccccc1 + [H]	99.7

substituent	molecule	product	bond dissociation enthalpy (kcal/mol)
acetamido	C#Cc1cccc(NC(=O)CNC(C)=O)c1	C#Cc1c[c]cc(NC(=O)CNC(C)=O)c1 + [H]	112.7
isopropyl	C#Cc1cccc(NC(=O)CC(C)C)c1	C#Cc1c[c]cc(NC(=O)CC(C)C)c1 + [H]	112.9
carboxy	C#Cc1cccc(NC(=O)CC(=O)O)c1	C#Cc1c[c]cc(NC(=O)CC(=O)O)c1 + [H]	112.9
fluoro	C#Cc1cccc(NC(=O)CF)c1	C#Cc1c[c]cc(NC(=O)CF)c1 + [H]	113.0
methylsulfonyl	C#Cc1cccc(NC(=O)CS(C)(=O)=O)c1	C#Cc1c[c]cc(NC(=O)CS(C)(=O)=O)c1 + [H]	113.0

Proton affinity

substituent	molecule	product	proton affinity (kcal/mol)
nitro	NN1CCN([N+](=O)[O-])CC1	N[NH+]1CCN([N+](=O)[O-])CC1	212.9
fluoro	NN1CCN(F)CC1	N[NH+]1CCN(F)CC1	217.6
methylthio	CSN1CCN(N)CC1	CSN1CC[NH+](N)CC1	223.8
hydroxymethyl	NN1CCN(CO)CC1	N[NH+]1CCN(CO)CC1	227.0
tert-butyl	CC(C)(C)N1CCN(N)CC1	CC(C)(C)N1CC[NH+](N)CC1	227.9